**Computed reaction enthalpies from bond strengths (isolated molecules, 298.15 K, bond dissociation enthalpies in kJ/mol, ±2 kJ/mol)**

Cc1ccc2ccc(N)cc2n1 + hydrogen bromide, Br → NBr + Cc1ccc2ccccc2n1; broken N-C in Cc1ccc2ccc(N)cc2n1 438.5, Br-H in hydrogen bromide, Br 364.7; formed N-Br in NBr 217.8, C-H in Cc1ccc2ccccc2n1 471.3; ΔH 803.2 - 689.1 = 114.1 kJ/mol